Distorted molecules, computed positions (Å) and forces (eV/Å, ±0.009). Atoms in the order of the SMILES, hydrogens last

N#C[C@@](N)(C[N+](=O)[O-])c1ccc(C(F)(F)F)cc1:

Energy above the relaxed shape: 0.180 eV

atom x y z Fx Fy Fz
N1 -2.859 -0.558 2.241 -0.024 -0.023 0.038
C2 -2.307 -0.072 1.349 0.035 0.029 -0.039
C3 -1.593 0.527 0.195 -0.019 -0.133 0.040
N4 -2.369 0.487 -1.032 -0.312 -2.824 -1.006
C5 -1.221 1.975 0.528 -0.009 0.013 -0.071
N6 -2.382 2.876 0.833 0.020 0.008 0.024
O7 -2.090 3.979 1.255 0.001 0.006 0.000
O8 -3.516 2.468 0.636 -0.017 -0.013 -0.014
C9 -0.262 -0.198 -0.013 0.020 0.003 0.006
C10 0.357 -0.891 1.024 -0.013 0.020 -0.001
C11 1.596 -1.488 0.825 0.013 -0.011 -0.035
C12 2.215 -1.394 -0.414 -0.005 0.002 0.037
C13 3.571 -1.999 -0.630 -0.022 -0.034 -0.011
F14 3.821 -2.989 0.231 0.000 0.016 -0.004
F15 4.542 -1.089 -0.476 0.018 0.013 0.006
F16 3.699 -2.497 -1.864 0.003 0.003 0.002
C17 1.604 -0.702 -1.454 0.008 -0.014 0.011
C18 0.369 -0.103 -1.254 -0.020 0.006 0.032
H19 -2.533 -0.570 -1.340 0.406 3.029 0.981
H20 -3.272 0.915 -0.874 -0.082 -0.098 0.006
H21 -0.723 2.422 -0.329 -0.006 -0.004 0.014
H22 -0.573 2.032 1.398 0.004 0.000 0.010
H23 -0.130 -0.983 1.985 -0.004 -0.003 0.004
H24 2.068 -2.034 1.628 0.004 -0.002 0.002
H25 2.087 -0.638 -2.418 0.008 0.004 -0.020
H26 -0.117 0.427 -2.059 -0.009 0.008 -0.013

OC[C@@H]1N[C@H]1[C@H]1CO1:

Energy above the relaxed shape: 0.344 eV

atom x y z Fx Fy Fz
O1 0.626 -1.385 2.405 0.352 2.229 0.425
C2 1.169 -1.728 1.135 -0.344 -0.496 1.112
C3 0.788 -0.697 0.145 0.594 -0.725 -2.256
N4 0.678 0.641 0.642 0.627 2.119 -0.822
C5 -0.511 -0.018 0.107 -0.298 -0.536 1.473
C6 -1.135 0.407 -1.141 0.232 1.611 -0.541
C7 -1.261 1.873 -1.458 -1.343 -0.161 1.134
O8 -0.256 1.100 -2.020 1.103 -0.281 -0.771
H9 0.778 -0.370 2.522 -0.351 -2.603 -0.511
H10 0.739 -2.719 0.876 0.450 0.570 0.082
H11 2.264 -1.785 1.226 -0.207 -0.161 -0.274
H12 1.242 -0.812 -0.860 -0.140 0.065 0.696
H13 1.037 1.303 -0.086 -0.326 -0.719 0.884
H14 -1.187 -0.254 0.909 -0.349 -0.181 0.065
H15 -1.771 -0.299 -1.632 -0.389 -0.215 -0.186
H16 -2.073 2.176 -2.134 0.494 0.012 0.291
H17 -0.978 2.589 -0.653 -0.109 -0.525 -0.801

NC(=O)[C@@H]1O[C@H]1CCO:

Energy above the relaxed shape: 1.526 eV

atom x y z Fx Fy Fz
N1 2.884 0.154 0.884 -7.766 2.063 -0.094
C2 2.284 -0.316 -0.247 2.636 -1.591 -2.069
O3 2.852 -1.022 -1.127 -1.078 1.524 2.239
C4 0.876 0.008 -0.457 -1.856 0.556 1.847
O5 0.307 1.003 0.432 -0.502 -1.547 0.569
C6 -0.150 -0.422 0.618 -0.484 3.084 -6.785
C7 -1.559 -0.799 0.166 -0.283 4.649 4.689
C8 -2.198 0.172 -0.795 1.641 -0.879 -2.033
O9 -2.377 1.449 -0.381 2.073 2.840 2.442
H10 3.777 0.111 1.034 6.144 -0.646 0.615
H11 2.367 0.930 1.395 0.902 -1.638 -1.064
H12 0.566 0.174 -1.468 0.014 -0.403 -0.356
H13 0.296 -0.873 1.365 1.782 -2.013 3.984
H14 -1.637 -1.737 -0.182 0.009 -3.416 -1.031
H15 -2.131 -0.682 1.196 0.494 -0.616 -2.039
H16 -3.150 -0.213 -1.074 -0.810 -0.347 -0.232
H17 -1.586 0.226 -1.739 -0.387 -0.569 0.487
H18 -1.471 1.791 -0.004 -2.529 -1.051 -1.172

S=C(CCl)C1CCC1:

Energy above the relaxed shape: 0.278 eV

atom x y z Fx Fy Fz
S1 -0.963 -2.394 0.395 0.460 0.723 -0.482
C2 -0.170 -1.258 -0.513 -1.024 -2.601 -0.672
C3 0.112 -1.590 -1.951 -0.549 0.932 -0.481
Cl4 -0.397 -0.224 -3.055 0.088 -0.174 0.309
C5 0.295 0.003 -0.058 0.185 2.443 2.003
C6 0.655 0.193 1.447 0.705 -0.757 1.021
C7 0.055 1.586 1.447 -1.923 -0.165 -0.038
C8 -0.806 1.164 0.211 1.549 -0.543 0.218
H9 -0.419 -2.432 -2.333 -0.319 -0.594 0.130
H10 1.158 -1.693 -2.147 0.710 -0.094 0.107
H11 1.089 0.427 -0.673 -0.125 -0.101 -0.178
H12 0.093 -0.504 2.104 0.136 0.436 -0.653
H13 1.716 0.107 1.765 -0.490 0.007 -0.499
H14 -0.545 1.925 2.313 0.536 -0.253 -0.316
H15 0.741 2.345 1.165 0.709 0.629 -0.151
H16 -1.730 0.706 0.514 -0.396 -0.150 -0.005
H17 -0.914 1.861 -0.597 -0.251 0.264 -0.314

COC(=O)/C(C)=C/S:

Energy above the relaxed shape: 0.228 eV

atom x y z Fx Fy Fz
C1 1.078 -1.616 -2.091 2.059 0.348 1.232
O2 0.195 -0.854 -1.291 -0.377 0.704 0.931
C3 0.746 -0.290 -0.165 0.624 -0.959 -0.706
O4 1.924 -0.459 0.103 -1.140 0.440 0.019
C5 -0.231 0.472 0.668 1.604 -0.572 -0.764
C6 0.367 1.088 1.870 0.056 1.814 -0.764
C7 -1.487 0.565 0.267 -0.438 0.892 1.158
S8 -2.666 1.467 1.169 -0.072 0.246 0.387
H9 0.513 -1.971 -2.902 -0.678 -0.396 -0.977
H10 1.924 -0.969 -2.432 -0.666 -0.641 0.182
H11 1.504 -2.460 -1.499 -0.297 0.610 -0.490
H12 0.750 0.355 2.498 0.856 -1.359 1.103
H13 -0.375 1.630 2.437 -0.173 0.324 0.106
H14 1.209 1.776 1.604 -0.760 -0.571 0.182
H15 -1.843 0.135 -0.607 -0.332 -0.832 -1.415
H16 -3.675 1.223 0.350 -0.264 -0.049 -0.187

C#CCCCC#C:

Energy above the relaxed shape: 0.895 eV

atom x y z Fx Fy Fz
C1 -2.227 -0.450 1.616 -16.879 3.623 4.918
C2 -1.195 -0.678 1.315 13.802 -2.975 -4.023
C3 0.186 -0.931 0.909 0.013 -0.039 -0.012
C4 0.946 0.360 0.603 -0.021 -0.038 0.017
C5 0.346 1.135 -0.572 0.005 0.019 0.027
C6 0.402 0.376 -1.820 -0.001 -0.045 -0.066
C7 0.464 -0.281 -2.829 0.000 0.038 0.056
H8 -3.328 -0.227 1.936 3.029 -0.602 -0.879
H9 0.697 -1.477 1.703 0.009 0.008 -0.023
H10 0.186 -1.572 0.025 0.028 0.009 0.018
H11 1.983 0.113 0.379 0.020 0.007 -0.003
H12 0.939 1.001 1.485 0.004 0.002 -0.011
H13 -0.693 1.383 -0.351 -0.002 0.002 -0.003
H14 0.881 2.076 -0.704 -0.004 -0.001 0.002
H15 0.512 -0.848 -3.725 0.000 -0.009 -0.018

C/C=C\Cc1ccc(C#N)cc1:

Energy above the relaxed shape: 3.518 eV

atom x y z Fx Fy Fz
C1 -2.211 -2.218 1.589 -4.269 3.690 5.637
C2 -1.295 -1.233 2.360 1.042 -1.526 -2.030
C3 -0.051 -0.845 1.914 -4.438 0.800 4.506
C4 0.442 -1.135 0.682 5.979 -3.497 -4.983
C5 0.661 -0.097 -0.380 1.325 0.388 2.299
C6 1.927 0.164 -0.814 -0.627 5.060 -3.521
C7 2.154 1.458 -1.726 -7.280 -6.073 6.293
C8 1.002 2.089 -2.051 -1.682 3.163 0.327
C9 1.078 3.285 -2.879 0.437 -1.631 0.397
N10 1.288 4.163 -3.586 -0.022 1.144 -0.724
C11 -0.243 1.941 -1.366 -0.641 -1.750 0.185
C12 -0.345 0.810 -0.546 -2.907 2.199 -0.916
H13 -2.005 -2.442 0.668 1.528 -1.007 -5.149
H14 -3.371 -1.727 1.577 3.022 -1.009 -0.134
H15 -2.432 -3.117 2.137 0.386 -0.423 0.435
H16 -1.658 -1.022 3.335 0.035 0.480 0.661
H17 0.499 -0.183 2.535 0.448 0.485 0.536
H18 1.543 -1.688 0.743 -2.122 1.448 0.407
H19 0.023 -1.943 0.157 -1.590 -1.150 -0.273
H20 2.732 -0.427 -0.571 1.701 -1.199 0.478
H21 2.915 1.498 -2.265 6.867 0.859 -4.120
H22 -1.197 2.523 -1.541 1.743 -0.360 0.017
H23 -1.335 0.665 -0.046 1.066 -0.089 -0.330

O=C1[C@@H](Oc2ccccc2)CC[C@@H]1c1cccs1:

Energy above the relaxed shape: 1.064 eV

atom x y z Fx Fy Fz
O1 -0.394 -0.484 -1.439 -0.014 -0.004 -0.007
C2 0.432 0.106 -0.798 0.004 -0.002 0.009
C3 0.954 -0.296 0.585 -0.014 -0.018 0.000
O4 1.011 -1.682 0.796 -0.001 -0.004 0.000
C5 -0.100 -2.315 1.289 0.010 0.024 -0.014
C6 -1.376 -1.764 1.298 -0.022 -0.025 0.019
C7 -2.429 -2.499 1.840 0.032 0.002 -0.011
C8 -2.221 -3.770 2.355 -0.011 0.015 -0.004
C9 -0.940 -4.316 2.325 0.006 0.004 0.000
C10 0.119 -3.593 1.799 -0.005 -0.005 0.003
C11 2.338 0.330 0.621 -0.013 0.022 0.004
C12 2.119 1.678 -0.069 0.004 -0.010 -0.012
C13 1.209 1.350 -1.262 0.004 0.004 0.013
C14 0.320 2.436 -1.765 -0.026 0.034 -0.012
C15 -0.041 2.686 -3.059 0.012 -0.043 -0.286
C16 -0.985 3.743 -3.180 -1.592 1.414 -3.677
C17 -1.330 4.273 -1.971 -0.180 0.174 -0.222
S18 -0.506 3.495 -0.685 0.002 -0.005 -0.041
H19 0.315 0.186 1.337 0.002 0.003 0.004
H20 -1.570 -0.800 0.854 -0.003 0.003 -0.004
H21 -3.421 -2.070 1.840 -0.009 0.001 0.001
H22 -3.045 -4.334 2.767 0.002 0.001 0.001
H23 -0.762 -5.306 2.719 0.001 -0.012 0.004
H24 1.121 -3.997 1.775 0.002 0.002 -0.001
H25 2.729 0.419 1.631 0.001 -0.003 0.001
H26 3.017 -0.297 0.042 0.012 -0.003 -0.006
H27 3.045 2.158 -0.376 0.010 0.003 -0.008
H28 1.608 2.361 0.613 -0.012 0.005 0.008
H29 1.818 1.002 -2.101 0.009 -0.004 -0.012
H30 0.352 2.123 -3.893 -0.004 0.003 0.008
H31 -1.503 4.200 -4.401 1.793 -1.580 4.233
H32 -2.006 5.083 -1.766 0.001 0.003 0.010